Isomers of C7H7FO2, calculated (isolated molecules, 298.15 K, from a machine-learned potential, ±0.8 kJ/mol)

| isomer | ΔH relative to the lowest isomer listed (kJ/mol) |
| --- | --- |
| C#CC[C@@H](O)/C=C\C(=O)F | 6 |
| C#CC[C@@H](O)/C=C/C(=O)F | 0 |